**Conformers of NC(=O)/C=C/[C@@H](O)[C@H]1CO1, computed (gas phase, atoms numbered as in the SMILES, hydrogens last, machine-learned potential, ±0.004 eV)**

conformer  shape                                                                                                                        relative energy (eV)
1          H11-N1-C2-O3 -2°; N1-C2-C4-C5 -180°; C4-C5-C6-O7 0°; C5-C6-O7-H16 82°; C5-C6-C8-C9 -159°; hydrogen bond O7-H···O10 2.15 Å    0.000
2          H11-N1-C2-O3 180°; N1-C2-C4-C5 -179°; C4-C5-C6-O7 -3°; C5-C6-O7-H16 177°; C5-C6-C8-C9 99°                                    0.001
3          H11-N1-C2-O3 7°; N1-C2-C4-C5 176°; C4-C5-C6-O7 119°; C5-C6-O7-H16 77°; C5-C6-C8-C9 -153°; hydrogen bond O7-H···O10 2.22 Å    0.057
4          H11-N1-C2-O3 -159°; N1-C2-C4-C5 24°; C4-C5-C6-O7 123°; C5-C6-O7-H16 83°; C5-C6-C8-C9 -155°; hydrogen bond O7-H···O10 2.15 Å  0.084
5          H11-N1-C2-O3 -157°; N1-C2-C4-C5 28°; C4-C5-C6-O7 6°; C5-C6-O7-H16 76°; C5-C6-C8-C9 -155°; hydrogen bond O7-H···O10 2.25 Å    0.086